# Calculated acidities (gas phase, 298.15 K, ±0.5 kcal/mol)

## CC(=C=O)S(C)=O

ion formed: atom | deprotonation enthalpy (kcal/mol)
[CH2-]S(=O)C(C)=C=O: C | 367.0

## NCC#Cc1nnsn1

[NH-]CC#Cc1nnsn1: N | 381.2

## Cc1nc(CO)cs1

Cc1nc(C[O-])cs1: O | 369.9